**Calculated tautomeric equilibria (isolated molecules, 298.15 K, machine-learned potential, ±0.014 eV)**

| tautomer A | tautomer B | ΔH (A to B) (eV) | ΔG (A to B) (eV) | B at equilibrium (%) |
| --- | --- | --- | --- | --- |
| N#Cc1ccc(C=CO)cc1 | N#Cc1ccc(CC=O)cc1 | -0.203 | -0.230 | >99 |
| N=C(O)C=C(O)C(=N)O | NC(=O)CC(=O)C(N)=O | -1.068 | -1.132 | >99 |
| N=C(O)CC(=O)C(N)=O | NC(=O)CC(=O)C(N)=O | -0.600 | -0.601 | >99 |
| NC(=O)C(=O)C=C(N)O | NC(=O)CC(=O)C(N)=O | -0.056 | -0.060 | 91 |
| N=C(O)C(O)=CC(N)=O | NC(=O)CC(=O)C(N)=O | -0.439 | -0.463 | >99 |
| NC(=O)CC(=O)C=C(O)O | NC(=O)CC(=O)CC(=O)O | -0.146 | -0.206 | >99 |
| NC(=O)C=C(O)CC(=O)O | NC(=O)CC(=O)CC(=O)O | 0.052 | 0.034 | 21 |
| NC(=O)CC(O)=CC(=O)O | NC(=O)CC(=O)CC(=O)O | 0.119 | 0.070 | 6 |
| NC(O)=CC(=O)S | NC(=O)CC(=O)S | -0.215 | -0.249 | >99 |
| NC(O)=CC(O)=S | NC(=O)CC(=O)S | -0.497 | -0.539 | >99 |
| NC(=O)C=C(O)S | NC(=O)CC(=O)S | -0.200 | -0.182 | >99 |
| N=C(O)CC(=O)S | NC(=O)CC(=O)S | -0.581 | -0.581 | >99 |
| N=C(O)COC(F)(F)F | NC(=O)COC(F)(F)F | -0.530 | -0.550 | >99 |
| NC(O)=COC(F)(F)F | NC(=O)COC(F)(F)F | -1.028 | -1.039 | >99 |
| N=C(O)CS | NC(=O)CS | -0.508 | -0.530 | >99 |
| NC(O)=CS | NC(=O)CS | -0.770 | -0.801 | >99 |
| NC(O)C=S | NC(=O)CS | -1.208 | -1.227 | >99 |
| NC=C(O)Br | NCC(=O)Br | -0.758 | -0.767 | >99 |
| N=CC(O)Br | NCC(=O)Br | -0.502 | -0.536 | >99 |
| NC=C(O)C1CC1 | NCC(=O)C1CC1 | -0.441 | -0.471 | >99 |
| N=CC(O)C1CC1 | NCC(=O)C1CC1 | -0.444 | -0.493 | >99 |
| NCC(O)=C1CC1 | NCC(=O)C1CC1 | -1.009 | -1.031 | >99 |